# Conformers of CC(=O)N(C(N)=O)c1nc(/C=N\c2nnsn2)n(C)n1 (computed, isolated molecules, atoms numbered as in the SMILES, hydrogens last, from a machine-learned potential, ±0.4 kJ/mol)

conformer  shape                                                                                                                       ΔE (kJ/mol)
1          C1-C2-N4-C5 177°; C2-N4-C5-N6 5°; N4-C5-N6-H24 -4°; C2-N4-C8-N9 81°; N9-C10-C11-N12 -19°; hydrogen bond N6-H···O3 1.86 Å    0.0
2          C1-C2-N4-C5 177°; C2-N4-C5-N6 6°; N4-C5-N6-H24 -176°; C2-N4-C8-N9 78°; N9-C10-C11-N12 -4°; hydrogen bond N6-H···O3 1.86 Å   5.5
3          C1-C2-N4-C5 -4°; C2-N4-C5-N6 -166°; N4-C5-N6-H24 27°; C2-N4-C8-N9 105°; N9-C10-C11-N12 15°; hydrogen bond N6-H···N9 2.25 Å  13.3
4          C1-C2-N4-C5 1°; C2-N4-C5-N6 170°; N4-C5-N6-H24 -27°; C2-N4-C8-N9 69°; N9-C10-C11-N12 -26°; hydrogen bond N6-H···N20 2.24 Å  25.3